Conformers, computed (isolated molecules, atoms numbered as in the SMILES, hydrogens last, from a machine-learned potential, ±0.4 kJ/mol):

CCC(=O)/C=C\[C@H](O)NC(C)=O

conformer	shape	energy above the lowest (kJ/mol)
1	C1-C2-C3-O4 3°; C2-C3-C5-C6 167°; C5-C6-C7-O8 -159°; C6-C7-O8-H21 -71°; C6-C7-N9-C10 68°; hydrogen bond O8-H···O12 1.99 Å	0.00
2	C1-C2-C3-O4 -101°; C2-C3-C5-C6 170°; C5-C6-C7-O8 -160°; C6-C7-O8-H21 -71°; C6-C7-N9-C10 69°; hydrogen bond O8-H···O12 1.99 Å	4.40
3	C1-C2-C3-O4 1°; C2-C3-C5-C6 160°; C5-C6-C7-O8 -162°; C6-C7-O8-H21 -177°; C6-C7-N9-C10 178°; hydrogen bond O8-H···O12 1.98 Å	5.49
4	C1-C2-C3-O4 -1°; C2-C3-C5-C6 -161°; C5-C6-C7-O8 -70°; C6-C7-O8-H21 71°; C6-C7-N9-C10 -68°; hydrogen bond O8-H···O4 1.91 Å	7.95

CC(=O)O/N=C/CCO

conformer	shape	energy above the lowest (kJ/mol)
1	C1-C2-O4-N5 174°; C2-O4-N5-C6 160°; N5-C6-C7-C8 -3°; C6-C7-C8-O9 63°; C7-C8-O9-H18 -70°; hydrogen bond O9-H···N5 2.19 Å	0.00
2	C1-C2-O4-N5 -177°; C2-O4-N5-C6 -166°; N5-C6-C7-C8 4°; C6-C7-C8-O9 -64°; C7-C8-O9-H18 71°; hydrogen bond O9-H···N5 2.19 Å	0.05
3	C1-C2-O4-N5 -2°; C2-O4-N5-C6 179°; N5-C6-C7-C8 -6°; C6-C7-C8-O9 64°; C7-C8-O9-H18 -65°; hydrogen bond O9-H···N5 2.19 Å	5.58
4	C1-C2-O4-N5 -179°; C2-O4-N5-C6 -176°; N5-C6-C7-C8 -117°; C6-C7-C8-O9 -62°; C7-C8-O9-H18 176°	10.34
5	C1-C2-O4-N5 178°; C2-O4-N5-C6 -178°; N5-C6-C7-C8 0°; C6-C7-C8-O9 180°; C7-C8-O9-H18 -179°	11.21